Electron affinities of radicals, computed (isolated molecules, 298.15 K, from a machine-learned potential, ±0.5 kcal/mol)

radical	anion	electron affinity (kcal/mol)
C1CC2[N]COCC2N1	C1CC2[N-]COCC2N1	31.5
C1CC2NCOCC2[N]1	C1CC2NCOCC2[N-]1	23.5
C=CC=C[CH]C(=O)OC	C=CC=C[CH-]C(=O)OC	43.1
C=CCOC([O])=O	C=CCOC(=O)[O-]	86.2
[C]#CC1CC1S(C)(=O)=O	[C-]#CC1CC1S(C)(=O)=O	79.0
C#CC1C[C]1S(C)(=O)=O	C#CC1C[C-]1S(C)(=O)=O	57.7
C#CC1CC1S([CH2])(=O)=O	C#CC1CC1S([CH2-])(=O)=O	55.6